**Geometry (computed, isolated molecules, Å, at the energy minimum)**

CS[C@H]1CCC[C@H](C(C)C)C1, C10H20S:

31
C10H20S
C -3.383 -0.333 -1.069
S -2.115 0.788 -1.682
C -0.692 -0.349 -1.690
C 0.441 0.285 -2.496
C 1.076 1.461 -1.762
C 1.560 1.034 -0.380
C 0.416 0.456 0.452
C 0.843 0.123 1.890
C 1.830 -1.036 1.988
C -0.363 -0.139 2.787
C -0.210 -0.726 -0.289
H -4.334 0.186 -1.154
H -3.418 -1.236 -1.678
H -3.220 -0.597 -0.026
H -1.039 -1.247 -2.207
H 0.074 0.586 -3.477
H 1.202 -0.486 -2.654
H 0.346 2.267 -1.658
H 1.905 1.857 -2.351
H 2.347 0.282 -0.497
H 2.005 1.882 0.146
H -0.352 1.234 0.525
H 1.345 1.019 2.270
H 1.367 -1.974 1.680
H 2.164 -1.160 3.019
H 2.714 -0.877 1.371
H -0.054 -0.254 3.826
H -1.079 0.682 2.735
H -0.879 -1.056 2.498
H -1.032 -1.153 0.286
H 0.537 -1.518 -0.405

Rotational constants (GHz): 1.283, 0.678, 0.516

CS[C@H]1CCC[C@@H](C)C1, C8H16S:

25
C8H16S
C 1.931 -0.664 2.882
S 2.030 0.761 1.787
C 0.467 0.587 0.885
C 0.234 1.870 0.093
C -1.074 1.793 -0.688
C -1.110 0.569 -1.595
C -0.870 -0.720 -0.814
C -0.873 -1.934 -1.731
C 0.443 -0.625 -0.038
H 1.961 -1.600 2.330
H 2.797 -0.618 3.537
H 1.028 -0.619 3.489
H -0.326 0.488 1.635
H 0.229 2.725 0.770
H 1.068 2.010 -0.601
H -1.909 1.743 0.017
H -1.209 2.703 -1.273
H -0.333 0.662 -2.362
H -2.066 0.512 -2.118
H -1.684 -0.830 -0.088
H -0.071 -1.857 -2.467
H -1.816 -2.017 -2.271
H -0.723 -2.855 -1.167
H 0.599 -1.543 0.532
H 1.277 -0.540 -0.743

Rotational constants (GHz): 2.208, 0.867, 0.668

CS[C@H]1CCC[C@H](C=O)C1, C8H14OS:

24
C8H14OS
C -2.636 -1.909 -1.016
S -2.645 -0.424 0.003
C -0.911 0.076 -0.156
C -0.770 1.503 0.362
C 0.674 1.979 0.234
C 1.626 1.059 0.990
C 1.479 -0.394 0.527
C 2.091 -0.565 -0.841
O 1.572 -1.135 -1.770
C 0.029 -0.868 0.588
H -2.006 -2.686 -0.591
H -3.661 -2.271 -1.052
H -2.305 -1.676 -2.026
H -0.671 0.060 -1.222
H -1.073 1.535 1.413
H -1.442 2.162 -0.188
H 0.768 2.999 0.606
H 0.950 2.003 -0.825
H 2.660 1.388 0.865
H 1.405 1.108 2.059
H 2.094 -1.023 1.182
H 3.103 -0.129 -0.951
H -0.041 -1.873 0.174
H -0.288 -0.916 1.633

Rotational constants (GHz): 1.672, 0.838, 0.644

CS[C@H]1CCC[C@@H](C=O)C1, C8H14OS:

24
C8H14OS
C 1.857 -2.209 -1.925
S 0.100 -2.244 -1.535
C -0.127 -0.570 -0.882
C -1.624 -0.348 -0.688
C -1.908 1.044 -0.133
C -1.148 1.291 1.164
C 0.352 1.065 0.954
C 1.098 1.355 2.228
O 1.863 0.594 2.768
C 0.631 -0.332 0.419
H 2.083 -1.383 -2.598
H 2.084 -3.145 -2.429
H 2.468 -2.137 -1.029
H 0.236 0.127 -1.646
H -2.144 -0.494 -1.635
H -2.002 -1.103 0.008
H -1.608 1.795 -0.871
H -2.979 1.168 0.028
H -1.504 0.600 1.934
H -1.332 2.304 1.529
H 0.697 1.815 0.228
H 0.890 2.347 2.673
H 0.314 -1.072 1.157
H 1.703 -0.466 0.281

Rotational constants (GHz): 1.590, 0.755, 0.546

CS[C@H]1CCC[C@H](Cc2ccccc2)C1, C14H20S:

35
C14H20S
C -1.557 0.139 -2.654
S -0.172 -1.008 -2.739
C -0.457 -1.963 -1.215
C 0.580 -3.083 -1.145
C 1.981 -2.558 -0.842
C 1.991 -1.702 0.421
C 0.990 -0.554 0.323
C 1.006 0.319 1.580
C 0.108 1.520 1.457
C 0.435 2.553 0.576
C -0.410 3.643 0.409
C -1.603 3.718 1.122
C -1.938 2.699 2.005
C -1.087 1.609 2.169
C -0.404 -1.109 0.049
H -1.432 0.864 -1.852
H -1.584 0.668 -3.604
H -2.493 -0.401 -2.525
H -1.453 -2.401 -1.314
H 0.274 -3.763 -0.344
H 0.575 -3.656 -2.073
H 2.670 -3.398 -0.735
H 2.337 -1.960 -1.684
H 2.994 -1.308 0.602
H 1.732 -2.323 1.286
H 1.275 0.072 -0.529
H 0.699 -0.283 2.441
H 2.032 0.644 1.768
H 1.361 2.502 0.018
H -0.138 4.435 -0.276
H -2.263 4.564 0.993
H -2.861 2.749 2.565
H -1.355 0.816 2.855
H -0.700 -1.744 0.894
H -1.134 -0.301 -0.001

Rotational constants (GHz): 0.871, 0.344, 0.286